## Effects of one substituent (computed, isolated molecules, 298.15 K, ±0.02 eV)

### Bond dissociation enthalpy

{"substituent": "methyl", "molecule": "Cc1cccc(NC(=O)CC(N)=O)c1", "product": "Cc1c[c]ccc1 + [NH]C(=O)CC(N)=O", "bond_dissociation_enthalpy_ev": 4.887}
{"substituent": "H", "molecule": "NC(=O)CC(=O)Nc1ccccc1", "product": "[NH]C(=O)CC(N)=O + [c]1ccccc1", "bond_dissociation_enthalpy_ev": 4.888}
{"substituent": "aminomethyl", "molecule": "NCc1cccc(NC(=O)CC(N)=O)c1", "product": "NCc1c[c]ccc1 + [NH]C(=O)CC(N)=O", "bond_dissociation_enthalpy_ev": 4.891}
{"substituent": "ethyl", "molecule": "CCc1cccc(NC(=O)CC(N)=O)c1", "product": "CCc1c[c]ccc1 + [NH]C(=O)CC(N)=O", "bond_dissociation_enthalpy_ev": 4.892}
{"substituent": "hydroxymethyl", "molecule": "NC(=O)CC(=O)Nc1cccc(CO)c1", "product": "[NH]C(=O)CC(N)=O + OCc1c[c]ccc1", "bond_dissociation_enthalpy_ev": 4.894}
{"substituent": "bromo", "molecule": "NC(=O)CC(=O)Nc1cccc(Br)c1", "product": "[NH]C(=O)CC(N)=O + Brc1c[c]ccc1", "bond_dissociation_enthalpy_ev": 4.898}
{"substituent": "tert-butyl", "molecule": "CC(C)(C)c1cccc(NC(=O)CC(N)=O)c1", "product": "CC(C)(C)c1c[c]ccc1 + [NH]C(=O)CC(N)=O", "bond_dissociation_enthalpy_ev": 4.899}
{"substituent": "isopropyl", "molecule": "CC(C)c1cccc(NC(=O)CC(N)=O)c1", "product": "CC(C)c1c[c]ccc1 + [NH]C(=O)CC(N)=O", "bond_dissociation_enthalpy_ev": 4.900}
{"substituent": "ethynyl", "molecule": "C#Cc1cccc(NC(=O)CC(N)=O)c1", "product": "C#Cc1c[c]ccc1 + [NH]C(=O)CC(N)=O", "bond_dissociation_enthalpy_ev": 4.900}
{"substituent": "chloro", "molecule": "NC(=O)CC(=O)Nc1cccc(Cl)c1", "product": "[NH]C(=O)CC(N)=O + Clc1c[c]ccc1", "bond_dissociation_enthalpy_ev": 4.900}
{"substituent": "dimethylamino", "molecule": "CN(C)c1cccc(NC(=O)CC(N)=O)c1", "product": "CN(C)c1c[c]ccc1 + [NH]C(=O)CC(N)=O", "bond_dissociation_enthalpy_ev": 4.904}
{"substituent": "vinyl", "molecule": "C=Cc1cccc(NC(=O)CC(N)=O)c1", "product": "C=Cc1c[c]ccc1 + [NH]C(=O)CC(N)=O", "bond_dissociation_enthalpy_ev": 4.904}
{"substituent": "amino", "molecule": "NC(=O)CC(=O)Nc1cccc(N)c1", "product": "[NH]C(=O)CC(N)=O + Nc1c[c]ccc1", "bond_dissociation_enthalpy_ev": 4.905}
{"substituent": "acetoxy", "molecule": "CC(=O)Oc1cccc(NC(=O)CC(N)=O)c1", "product": "CC(=O)Oc1c[c]ccc1 + [NH]C(=O)CC(N)=O", "bond_dissociation_enthalpy_ev": 4.906}
{"substituent": "cyclopropyl", "molecule": "NC(=O)CC(=O)Nc1cccc(C2CC2)c1", "product": "[NH]C(=O)CC(N)=O + [c]1cccc(C2CC2)c1", "bond_dissociation_enthalpy_ev": 4.906}
{"substituent": "methoxycarbonyl", "molecule": "COC(=O)c1cccc(NC(=O)CC(N)=O)c1", "product": "COC(=O)c1c[c]ccc1 + [NH]C(=O)CC(N)=O", "bond_dissociation_enthalpy_ev": 4.906}
{"substituent": "mercapto", "molecule": "NC(=O)CC(=O)Nc1cccc(S)c1", "product": "[NH]C(=O)CC(N)=O + Sc1c[c]ccc1", "bond_dissociation_enthalpy_ev": 4.910}
{"substituent": "fluoro", "molecule": "NC(=O)CC(=O)Nc1cccc(F)c1", "product": "[NH]C(=O)CC(N)=O + Fc1c[c]ccc1", "bond_dissociation_enthalpy_ev": 4.910}
{"substituent": "carboxy", "molecule": "NC(=O)CC(=O)Nc1cccc(C(=O)O)c1", "product": "[NH]C(=O)CC(N)=O + O=C(O)c1c[c]ccc1", "bond_dissociation_enthalpy_ev": 4.911}
{"substituent": "methoxy", "molecule": "COc1cccc(NC(=O)CC(N)=O)c1", "product": "COc1c[c]ccc1 + [NH]C(=O)CC(N)=O", "bond_dissociation_enthalpy_ev": 4.914}
{"substituent": "formyl", "molecule": "NC(=O)CC(=O)Nc1cccc(C=O)c1", "product": "[NH]C(=O)CC(N)=O + O=Cc1c[c]ccc1", "bond_dissociation_enthalpy_ev": 4.916}
{"substituent": "methylthio", "molecule": "CSc1cccc(NC(=O)CC(N)=O)c1", "product": "CSc1c[c]ccc1 + [NH]C(=O)CC(N)=O", "bond_dissociation_enthalpy_ev": 4.917}
{"substituent": "acetyl", "molecule": "CC(=O)c1cccc(NC(=O)CC(N)=O)c1", "product": "CC(=O)c1c[c]ccc1 + [NH]C(=O)CC(N)=O", "bond_dissociation_enthalpy_ev": 4.922}
{"substituent": "trifluoromethyl", "molecule": "NC(=O)CC(=O)Nc1cccc(C(F)(F)F)c1", "product": "[NH]C(=O)CC(N)=O + FC(F)(F)c1c[c]ccc1", "bond_dissociation_enthalpy_ev": 4.923}
{"substituent": "hydroxy", "molecule": "NC(=O)CC(=O)Nc1cccc(O)c1", "product": "[NH]C(=O)CC(N)=O + Oc1c[c]ccc1", "bond_dissociation_enthalpy_ev": 4.927}
{"substituent": "methylsulfonyl", "molecule": "CS(=O)(=O)c1cccc(NC(=O)CC(N)=O)c1", "product": "CS(=O)(=O)c1c[c]ccc1 + [NH]C(=O)CC(N)=O", "bond_dissociation_enthalpy_ev": 4.927}
{"substituent": "cyano", "molecule": "N#Cc1cccc(NC(=O)CC(N)=O)c1", "product": "N#Cc1c[c]ccc1 + [NH]C(=O)CC(N)=O", "bond_dissociation_enthalpy_ev": 4.930}
{"substituent": "acetamido", "molecule": "CC(=O)Nc1cccc(NC(=O)CC(N)=O)c1", "product": "CC(=O)Nc1c[c]ccc1 + [NH]C(=O)CC(N)=O", "bond_dissociation_enthalpy_ev": 4.931}
{"substituent": "nitro", "molecule": "NC(=O)CC(=O)Nc1cccc([N+](=O)[O-])c1", "product": "[NH]C(=O)CC(N)=O + O=[N+]([O-])c1c[c]ccc1", "bond_dissociation_enthalpy_ev": 4.936}
{"substituent": "carbamoyl", "molecule": "NC(=O)CC(=O)Nc1cccc(C(N)=O)c1", "product": "[NH]C(=O)CC(N)=O + NC(=O)c1c[c]ccc1", "bond_dissociation_enthalpy_ev": 5.002}

### Proton affinity

{"substituent": "cyano", "molecule": "N#CC1=CC(=O)C=CC1=O", "product": "N#CC1=CC(=O)C=CC1=[OH+]", "proton_affinity_ev": 7.912}
{"substituent": "cyanomethyl", "molecule": "N#CCC1=CC(=O)C=CC1=O", "product": "N#CCC1=CC(=O)C=CC1=[OH+]", "proton_affinity_ev": 8.052}
{"substituent": "fluoro", "molecule": "O=C1C=CC(=O)C(F)=C1", "product": "O=C1C=CC(=[OH+])C(F)=C1", "proton_affinity_ev": 8.081}
{"substituent": "trifluoromethoxy", "molecule": "O=C1C=CC(=O)C(OC(F)(F)F)=C1", "product": "O=C1C=CC(=[OH+])C(OC(F)(F)F)=C1", "proton_affinity_ev": 8.174}
{"substituent": "hydroxy", "molecule": "O=C1C=CC(=O)C(O)=C1", "product": "O=C1C=CC(=[OH+])C(O)=C1", "proton_affinity_ev": 8.178}
{"substituent": "chloro", "molecule": "O=C1C=CC(=O)C(Cl)=C1", "product": "O=C1C=CC(=[OH+])C(Cl)=C1", "proton_affinity_ev": 8.211}
{"substituent": "H", "molecule": "O=C1C=CC(=O)C=C1", "product": "O=C1C=CC(=[OH+])C=C1", "proton_affinity_ev": 8.247}
{"substituent": "bromo", "molecule": "O=C1C=CC(=O)C(Br)=C1", "product": "O=C1C=CC(=[OH+])C(Br)=C1", "proton_affinity_ev": 8.258}
{"substituent": "fluoromethyl", "molecule": "O=C1C=CC(=O)C(CF)=C1", "product": "O=C1C=CC(=[OH+])C(CF)=C1", "proton_affinity_ev": 8.288}
{"substituent": "silyl", "molecule": "O=C1C=CC(=O)C([SiH3])=C1", "product": "O=C1C=CC(=[OH+])C([SiH3])=C1", "proton_affinity_ev": 8.307}
{"substituent": "4-cyanophenyl", "molecule": "N#Cc1ccc(C2=CC(=O)C=CC2=O)cc1", "product": "N#Cc1ccc(C2=CC(=O)C=CC2=[OH+])cc1", "proton_affinity_ev": 8.318}
{"substituent": "4-chlorophenyl", "molecule": "O=C1C=CC(=O)C(c2ccc(Cl)cc2)=C1", "product": "O=C1C=CC(=[OH+])C(c2ccc(Cl)cc2)=C1", "proton_affinity_ev": 8.321}
{"substituent": "4-fluorophenyl", "molecule": "O=C1C=CC(=O)C(c2ccc(F)cc2)=C1", "product": "O=C1C=CC(=[OH+])C(c2ccc(F)cc2)=C1", "proton_affinity_ev": 8.327}
{"substituent": "methyl", "molecule": "CC1=CC(=O)C=CC1=O", "product": "CC1=CC(=O)C=CC1=[OH+]", "proton_affinity_ev": 8.356}
{"substituent": "isopropenyl", "molecule": "C=C(C)C1=CC(=O)C=CC1=O", "product": "C=C(C)C1=CC(=O)C=CC1=[OH+]", "proton_affinity_ev": 8.360}
{"substituent": "4-(trifluoromethyl)phenyl", "molecule": "O=C1C=CC(=O)C(c2ccc(C(F)(F)F)cc2)=C1", "product": "O=C1C=CC(=[OH+])C(c2ccc(C(F)(F)F)cc2)=C1", "proton_affinity_ev": 8.379}
{"substituent": "4-pyridyl", "molecule": "O=C1C=CC(=O)C(c2ccncc2)=C1", "product": "O=C1C=CC(=[OH+])C(c2ccncc2)=C1", "proton_affinity_ev": 8.393}
{"substituent": "phenyl", "molecule": "O=C1C=CC(=O)C(c2ccccc2)=C1", "product": "O=C1C=CC(=[OH+])C(c2ccccc2)=C1", "proton_affinity_ev": 8.417}
{"substituent": "ethynyl", "molecule": "C#CC1=CC(=O)C=CC1=O", "product": "C#CC1=CC(=O)C=CC1=[OH+]", "proton_affinity_ev": 8.434}
{"substituent": "methylsulfonyl", "molecule": "CS(=O)(=O)C1=CC(=O)C=CC1=O", "product": "CS(=O)(=O)C1=CC(=O)C=CC1=[OH+]", "proton_affinity_ev": 8.450}
{"substituent": "isopropyl", "molecule": "CC(C)C1=CC(=O)C=CC1=O", "product": "CC(C)C1=CC(=O)C=CC1=[OH+]", "proton_affinity_ev": 8.456}
{"substituent": "tert-butyl", "molecule": "CC(C)(C)C1=CC(=O)C=CC1=O", "product": "CC(C)(C)C1=CC(=O)C=CC1=[OH+]", "proton_affinity_ev": 8.476}
{"substituent": "propargyl", "molecule": "C#CCC1=CC(=O)C=CC1=O", "product": "C#CCC1=CC(=O)C=CC1=[OH+]", "proton_affinity_ev": 8.478}
{"substituent": "4-methylphenyl", "molecule": "Cc1ccc(C2=CC(=O)C=CC2=O)cc1", "product": "Cc1ccc(C2=CC(=O)C=CC2=[OH+])cc1", "proton_affinity_ev": 8.481}
{"substituent": "methylthio", "molecule": "CSC1=CC(=O)C=CC1=O", "product": "CSC1=CC(=O)C=CC1=[OH+]", "proton_affinity_ev": 8.544}
{"substituent": "trimethylsilyl", "molecule": "C[Si](C)(C)C1=CC(=O)C=CC1=O", "product": "C[Si](C)(C)C1=CC(=O)C=CC1=[OH+]", "proton_affinity_ev": 8.547}
{"substituent": "2-thienyl", "molecule": "O=C1C=CC(=O)C(c2cccs2)=C1", "product": "O=C1C=CC(=[OH+])C(c2cccs2)=C1", "proton_affinity_ev": 8.552}
{"substituent": "acetoxy", "molecule": "CC(=O)OC1=CC(=O)C=CC1=O", "product": "CC(=O)OC1=CC(=O)C=CC1=[OH+]", "proton_affinity_ev": 8.595}
{"substituent": "allyl", "molecule": "C=CCC1=CC(=O)C=CC1=O", "product": "C=CCC1=CC(=O)C=CC1=[OH+]", "proton_affinity_ev": 8.602}
{"substituent": "propynyl", "molecule": "CC#CC1=CC(=O)C=CC1=O", "product": "CC#CC1=CC(=O)C=CC1=[OH+]", "proton_affinity_ev": 8.638}
{"substituent": "carboxy", "molecule": "O=C1C=CC(=O)C(C(=O)O)=C1", "product": "O=C1C=CC(=[OH+])C(C(=O)O)=C1", "proton_affinity_ev": 8.638}
{"substituent": "dimethylamino", "molecule": "CN(C)C1=CC(=O)C=CC1=O", "product": "CN(C)C1=CC(=O)C=CC1=[OH+]", "proton_affinity_ev": 8.651}
{"substituent": "hydroxymethyl", "molecule": "O=C1C=CC(=O)C(CO)=C1", "product": "O=C1C=CC(=[OH+])C(CO)=C1", "proton_affinity_ev": 8.689}
{"substituent": "benzyl", "molecule": "O=C1C=CC(=O)C(Cc2ccccc2)=C1", "product": "O=C1C=CC(=[OH+])C(Cc2ccccc2)=C1", "proton_affinity_ev": 8.696}
{"substituent": "dimethylphosphino", "molecule": "CP(C)C1=CC(=O)C=CC1=O", "product": "CP(C)C1=CC(=O)C=CC1=[OH+]", "proton_affinity_ev": 8.726}
{"substituent": "carboxymethyl", "molecule": "O=C1C=CC(=O)C(CC(=O)O)=C1", "product": "O=C1C=CC(=[OH+])C(CC(=O)O)=C1", "proton_affinity_ev": 8.815}
{"substituent": "methoxymethyl", "molecule": "COCC1=CC(=O)C=CC1=O", "product": "COCC1=CC(=O)C=CC1=[OH+]", "proton_affinity_ev": 8.832}
{"substituent": "acetyl", "molecule": "CC(=O)C1=CC(=O)C=CC1=O", "product": "CC(=O)C1=CC(=O)C=CC1=[OH+]", "proton_affinity_ev": 8.843}
{"substituent": "methoxycarbonyl", "molecule": "COC(=O)C1=CC(=O)C=CC1=O", "product": "COC(=O)C1=CC(=O)C=CC1=[OH+]", "proton_affinity_ev": 8.968}
{"substituent": "2-oxopropyl", "molecule": "CC(=O)CC1=CC(=O)C=CC1=O", "product": "CC(=O)CC1=CC(=O)C=CC1=[OH+]", "proton_affinity_ev": 8.970}